Distorted molecules: computed positions (Å) and forces (kcal/mol/Å, ±0.2); atoms in the order of the SMILES, hydrogens last

CP(C)[C@H]1C=CCC[C@H]1CN

Energy above the relaxed shape: 35.9 kcal/mol

atom	x (Å)	y (Å)	z (Å)	Fx (kcal/mol/Å)	Fy (kcal/mol/Å)	Fz (kcal/mol/Å)
C1	-1.858	-0.900	-1.110	-50.9	-11.0	25.5
P2	-0.111	-0.858	-1.539	5.8	-12.1	28.8
C3	-0.206	0.156	-2.990	-1.5	5.5	-85.5
C4	0.538	0.391	-0.294	69.1	20.8	-73.8
C5	-0.219	1.664	-0.320	-46.8	37.6	31.3
C6	-0.952	2.091	0.777	50.4	-9.6	-44.0
C7	-0.878	1.377	2.074	-44.3	-25.4	-18.8
C8	-0.360	-0.037	1.891	14.0	-19.3	66.1
C9	0.908	-0.116	1.091	-45.9	19.5	-39.6
C10	1.538	-1.432	1.061	-44.4	-63.6	52.6
N11	2.639	-1.549	0.248	89.0	-38.4	-109.6
H12	-2.152	-1.597	-0.285	20.2	14.8	-3.9
H13	-2.361	0.067	-0.884	15.5	-8.6	-2.7
H14	-2.476	-1.359	-1.870	3.8	0.7	-20.8
H15	0.800	0.503	-3.378	-21.6	-12.8	13.6
H16	-0.849	1.043	-3.009	0.7	-2.8	11.9
H17	-0.655	-0.492	-3.864	21.4	21.7	37.0
H18	1.583	0.654	-0.893	-49.4	-15.1	33.5
H19	-0.305	2.316	-1.234	9.7	-23.8	21.8
H20	-1.363	3.080	0.756	-10.9	6.2	-2.2
H21	-1.888	1.372	2.523	6.7	-5.3	-2.9
H22	-0.305	1.916	2.756	29.2	21.8	26.4
H23	-0.151	-0.502	2.894	0.4	15.4	-9.1
H24	-1.113	-0.718	1.570	-15.3	-5.6	-23.2
H25	1.599	0.570	1.454	30.0	32.6	21.1
H26	1.822	-1.694	2.098	1.3	4.4	-6.5
H27	0.762	-2.187	0.831	-3.1	2.5	-0.5
H28	2.421	-1.737	-0.817	1.4	17.6	66.2
H29	3.319	-2.343	0.433	-34.7	32.5	7.1

C#CC[C@H](O)C(=O)Cc1ccc(C)cc1

Energy above the relaxed shape: 11.4 kcal/mol

atom	x (Å)	y (Å)	z (Å)	Fx (kcal/mol/Å)	Fy (kcal/mol/Å)	Fz (kcal/mol/Å)
C1	-2.191	-0.614	4.117	-0.6	-15.9	49.6
C2	-2.245	-0.260	2.991	-2.9	16.3	-49.0
C3	-2.257	0.123	1.590	19.0	-10.0	-5.7
C4	-1.911	-1.072	0.663	-22.0	40.8	-36.0
O5	-2.990	-1.947	0.578	6.9	-4.9	4.5
C6	-0.659	-1.749	1.064	-4.2	-42.2	28.1
O7	-0.693	-2.944	1.313	-7.5	-2.0	-8.0
C8	0.579	-1.012	1.291	59.4	5.7	-9.7
C9	0.990	-0.213	0.058	-24.3	41.2	45.8
C10	1.012	1.192	0.125	32.1	-16.4	-73.5
C11	1.402	1.917	-1.055	-21.7	-4.1	43.6
C12	1.645	1.282	-2.262	5.2	0.2	20.6
C13	2.014	2.105	-3.442	26.9	-13.1	-15.1
C14	1.619	-0.115	-2.261	-15.9	5.8	-23.0
C15	1.215	-0.817	-1.134	25.0	-55.3	-33.2
H16	-2.221	-0.936	5.122	1.8	-1.4	5.1
H17	-3.220	0.508	1.303	-7.6	2.0	-3.7
H18	-1.505	0.889	1.403	-1.7	4.7	1.9
H19	-1.736	-0.632	-0.362	-1.2	-5.8	19.1
H20	-2.601	-2.784	0.859	-4.8	-10.2	1.6
H21	1.420	-1.731	1.515	-25.4	9.9	-4.3
H22	0.507	-0.387	2.183	-5.3	4.8	-3.4
H23	0.849	1.678	1.027	-7.6	20.5	32.7
H24	1.454	3.003	-0.999	-0.7	-5.0	-0.6
H25	3.125	2.199	-3.502	-17.1	-2.1	-1.8
H26	1.669	1.600	-4.342	2.4	3.7	-4.0
H27	1.618	3.105	-3.424	-6.7	6.2	3.8
H28	1.769	-0.624	-3.221	1.7	0.3	12.4
H29	1.209	-1.937	-1.198	-3.4	26.2	2.4

CCC/C(=N\C)C1CCC1

Energy above the relaxed shape: 25.8 kcal/mol

atom	x (Å)	y (Å)	z (Å)	Fx (kcal/mol/Å)	Fy (kcal/mol/Å)	Fz (kcal/mol/Å)
C1	-3.457	0.480	-0.529	0.6	-0.5	-0.2
C2	-2.121	0.572	0.193	-0.6	0.6	-0.1
C3	-0.940	0.332	-0.750	0.3	-0.7	-0.3
C4	0.379	0.409	-0.019	-0.7	5.5	2.9
N5	1.097	1.453	0.121	-0.5	-0.3	-0.2
C6	0.653	2.698	-0.489	0.4	0.6	0.1
C7	0.851	-0.880	0.578	0.4	42.1	25.0
C8	1.590	-1.776	-0.314	-123.9	-145.7	-84.2
C9	2.458	-2.299	0.726	45.7	8.0	30.8
C10	2.162	-0.932	1.381	8.3	13.1	36.1
H11	-3.520	1.223	-1.324	0.0	0.0	0.0
H12	-4.290	0.646	0.152	-0.3	0.1	0.2
H13	-3.585	-0.503	-0.983	0.0	0.1	0.1
H14	-2.016	1.554	0.659	0.0	-0.2	0.0
H15	-2.087	-0.158	1.005	0.0	-0.2	0.2
H16	-0.974	1.052	-1.568	0.2	0.0	0.2
H17	-1.037	-0.663	-1.194	0.0	0.1	0.1
H18	0.886	2.701	-1.556	0.0	0.0	-0.2
H19	-0.417	2.884	-0.374	0.0	-0.1	-0.1
H20	1.195	3.521	-0.030	-0.3	-0.3	-0.2
H21	0.033	-1.344	1.137	3.1	-5.6	-6.1
H22	0.809	-2.711	-0.782	44.3	52.7	21.2
H23	1.964	-1.431	-1.220	26.7	28.0	-24.8
H24	3.484	-2.512	0.436	1.2	0.2	4.1
H25	2.081	-3.122	1.333	-5.8	1.1	-6.9
H26	2.837	-0.155	1.028	-0.4	-0.3	-0.2
H27	2.092	-0.884	2.464	1.1	1.8	2.6

CC(=O)O/C=C\C=C/c1ccco1

Energy above the relaxed shape: 6.8 kcal/mol

atom	x (Å)	y (Å)	z (Å)	Fx (kcal/mol/Å)	Fy (kcal/mol/Å)	Fz (kcal/mol/Å)
C1	2.802	-2.347	3.107	94.8	-66.7	20.1
C2	2.843	-2.151	1.656	-15.0	12.3	-16.4
O3	3.621	-2.561	0.841	0.8	-1.4	6.7
O4	1.768	-1.371	1.350	-3.5	4.4	-12.9
C5	1.584	-1.049	0.022	-1.6	0.9	1.2
C6	0.540	-0.299	-0.352	0.7	-0.3	-0.5
C7	-0.449	0.220	0.567	-0.2	0.1	0.5
C8	-1.523	0.980	0.263	0.1	-0.1	-0.7
C9	-1.970	1.468	-1.016	0.2	-0.1	-0.5
C10	-3.051	2.242	-1.331	-0.2	0.0	0.6
C11	-3.024	2.433	-2.745	0.1	0.1	0.1
C12	-1.932	1.765	-3.188	0.3	-0.4	-0.4
O13	-1.277	1.171	-2.156	-0.2	0.3	0.1
H14	3.752	-3.019	3.362	-44.8	31.5	-10.5
H15	2.939	-1.462	3.665	-5.3	25.3	9.0
H16	1.976	-2.914	3.439	-26.0	-6.1	4.0
H17	2.327	-1.443	-0.651	0.4	-0.2	-0.5
H18	0.454	-0.083	-1.403	-0.2	0.2	-0.5
H19	-0.308	-0.030	1.610	0.0	0.0	-0.2
H20	-2.167	1.286	1.076	-0.2	0.1	0.5
H21	-3.772	2.623	-0.630	0.0	0.0	-0.1
H22	-3.718	2.989	-3.347	-0.1	0.1	-0.1
H23	-1.501	1.618	-4.162	-0.2	0.1	0.3

CC(=O)C[C@H](S)N=O

Energy above the relaxed shape: 4.8 kcal/mol

atom	x (Å)	y (Å)	z (Å)	Fx (kcal/mol/Å)	Fy (kcal/mol/Å)	Fz (kcal/mol/Å)
C1	2.114	-0.577	-0.632	0.5	-0.1	-0.1
C2	1.090	-0.156	0.381	-0.1	0.2	0.4
O3	1.382	0.416	1.408	-0.4	-0.2	-0.2
C4	-0.356	-0.498	0.068	2.6	0.7	0.2
C5	-1.315	0.441	0.760	-3.0	-1.1	-11.8
S6	-3.056	0.015	0.464	-3.0	-0.5	97.3
N7	-1.203	1.873	0.299	1.1	0.8	-0.1
O8	-0.474	2.010	-0.651	0.3	0.5	-0.2
H9	1.965	-1.619	-0.918	0.0	0.1	0.0
H10	1.985	0.029	-1.529	-0.1	-0.1	0.1
H11	3.114	-0.433	-0.233	-0.1	-0.1	-0.1
H12	-0.519	-0.494	-1.009	0.2	0.0	0.1
H13	-0.543	-1.514	0.420	-0.2	-0.2	0.1
H14	-1.136	0.487	1.834	-5.9	-2.1	-0.3
H15	-3.047	0.021	-0.768	8.0	2.0	-85.5

NC/C(=N/O)[C@H]1CO1

Energy above the relaxed shape: 52.3 kcal/mol

atom	x (Å)	y (Å)	z (Å)	Fx (kcal/mol/Å)	Fy (kcal/mol/Å)	Fz (kcal/mol/Å)
N1	2.167	0.216	0.766	65.0	19.3	86.8
C2	1.237	0.895	0.097	-95.0	49.3	-131.3
C3	-0.224	0.469	0.305	-23.5	67.3	30.7
N4	-1.033	1.356	0.921	83.4	-35.8	-31.0
O5	-2.247	0.845	1.170	24.5	-114.8	-60.8
C6	-0.581	-0.864	-0.168	-196.5	76.2	88.2
C7	-0.681	-1.272	-1.596	46.5	125.3	-22.6
O8	0.266	-1.602	-0.675	185.3	-156.0	-45.8
H9	2.151	-0.714	0.566	2.5	-70.8	-13.2
H10	1.984	0.343	1.763	10.9	-7.0	-5.1
H11	1.394	0.751	-1.099	-2.3	11.3	58.2
H12	1.237	1.964	0.278	7.2	3.8	0.7
H13	-2.732	1.453	1.582	-59.1	93.4	57.4
H14	-1.395	-1.380	0.389	12.7	11.9	6.7
H15	-0.239	-0.436	-2.206	-23.3	-27.4	-3.3
H16	-1.319	-1.944	-2.011	-38.4	-46.0	-15.6

OCC/C=C\[C@H]1C[C@@H]1OC(F)(F)F

Energy above the relaxed shape: 6.9 kcal/mol

atom	x (Å)	y (Å)	z (Å)	Fx (kcal/mol/Å)	Fy (kcal/mol/Å)	Fz (kcal/mol/Å)
O1	1.168	1.487	-1.681	0.0	0.0	-0.1
C2	2.314	0.693	-1.422	0.0	-0.5	-0.4
C3	2.124	-0.224	-0.218	0.2	-0.7	0.2
C4	1.857	0.570	1.022	-0.6	0.1	-0.1
C5	0.727	0.575	1.736	0.0	-0.5	0.3
C6	-0.478	-0.257	1.475	0.2	1.7	-0.6
C7	-1.835	0.393	1.309	0.2	-0.5	-0.4
C8	-1.156	-0.259	0.149	0.3	-2.6	0.7
O9	-1.612	-1.536	-0.266	9.7	12.4	9.3
C10	-2.641	-1.518	-1.126	21.0	99.4	29.7
F11	-2.875	-2.665	-1.458	-28.1	-137.6	-40.2
F12	-3.754	-1.005	-0.593	-7.3	13.1	7.2
F13	-2.378	-0.805	-2.224	4.2	14.5	-6.5
H14	1.026	2.045	-0.912	-0.1	0.1	0.0
H15	3.191	1.328	-1.269	0.4	0.2	0.0
H16	2.479	0.103	-2.321	-0.2	0.3	0.4
H17	1.315	-0.926	-0.414	0.3	0.4	0.1
H18	3.041	-0.806	-0.086	-0.5	0.3	-0.2
H19	2.662	1.222	1.350	0.3	0.2	0.1
H20	0.679	1.206	2.617	0.1	0.0	-0.1
H21	-0.510	-1.213	1.982	-0.1	-0.6	0.4
H22	-1.886	1.472	1.302	0.1	0.2	0.2
H23	-2.686	-0.116	1.732	-0.1	0.1	0.0
H24	-0.754	0.338	-0.656	-0.1	0.2	0.0

N=C(CCCl)C(N)=O

Energy above the relaxed shape: 28.7 kcal/mol

atom	x (Å)	y (Å)	z (Å)	Fx (kcal/mol/Å)	Fy (kcal/mol/Å)	Fz (kcal/mol/Å)
N1	-0.664	-1.511	-0.859	10.5	-36.8	-10.0
C2	-0.203	-0.387	-0.570	-80.6	53.9	35.2
C3	1.144	0.028	-0.369	78.2	34.4	1.7
C4	1.569	0.168	1.109	100.7	-27.7	-35.1
Cl5	1.550	-1.449	1.886	-3.7	3.4	2.5
C6	-1.307	0.688	-0.195	147.7	93.2	-6.7
N7	-2.503	0.326	-0.392	-105.1	94.3	30.4
O8	-0.900	1.882	0.079	-33.8	-79.7	-6.7
H9	0.167	-2.092	-0.959	-6.6	-16.9	-8.1
H10	1.353	1.037	-0.803	-11.5	-16.7	4.7
H11	1.844	-0.659	-0.851	-2.8	-2.2	-0.1
H12	2.758	0.527	1.203	-79.3	-16.7	-8.7
H13	0.926	0.798	1.592	-31.7	35.8	34.3
H14	-3.277	1.007	-0.148	35.7	-30.3	-12.6
H15	-2.725	-0.559	-0.604	-17.8	-88.1	-20.9